Relaxed molecules, computed positions (Å). Atoms in no particular order

{"atoms": ["H", "C", "C", "C", "H", "C", "O", "H", "C", "C", "H", "H", "H", "C", "H", "H", "C", "C", "H", "C", "C", "H", "C", "C", "C", "H", "N"],
 "positions": [[-1.148, -0.021, -1.242], [-1.878, -1.162, 2.912], [1.381, 0.295, -2.157], [0.228, -1.714, -1.011], [1.701, -0.315, -0.13], [2.263, 1.485, -3.831], [0.532, 0.215, -3.219], [-0.65, 1.962, 3.423], [-0.891, 1.047, 2.902], [1.087, 0.948, -4.228], [0.478, -2.465, -0.277], [-2.401, -1.947, 3.44], [2.91, 2.105, -4.423], [-1.568, 0.027, 3.573], [3.284, 1.287, -1.827], [-1.749, -2.245, 1.068], [0.988, -0.411, -0.936], [-1.511, -1.324, 1.583], [-0.002, 1.656, 1.051], [-0.837, -0.313, 0.9], [2.458, 1.059, -2.476], [0.528, 0.983, -5.144], [-0.466, -0.475, -0.533], [-0.531, 0.871, 1.574], [-1.942, 0.199, 4.947], [-0.021, -2.081, -1.995], [-2.242, 0.336, 6.058]]}

SMILES: N#Cc1ccc([C@@H]2C[C@H]2c2ccco2)cc1


{"atoms": ["H", "C", "H", "H", "H", "F", "H", "F", "C", "H", "H", "C", "C", "H", "C", "C", "H", "H", "C", "C", "C", "H", "H", "O", "H", "H", "F", "C", "C", "C", "H"],
 "positions": [[-3.718, -1.396, -0.395], [1.13, -0.321, 1.285], [5.038, 0.294, 3.207], [2.736, -0.732, -0.071], [2.009, 1.57, 1.833], [-5.294, 0.45, -0.882], [1.422, -1.328, -2.026], [-4.512, 2.028, -2.126], [0.905, -1.268, -1.066], [4.172, 1.789, 2.79], [1.48, 0.589, 3.21], [-3.087, 0.213, -1.663], [-4.478, 0.707, -1.911], [0.11, 0.07, 1.259], [-0.496, -0.771, -1.291], [-2.009, 0.844, -2.277], [1.079, -1.331, 1.698], [0.11, 0.845, -2.568], [-2.879, -0.908, -0.869], [4.062, 0.77, 3.172], [-0.726, 0.352, -2.087], [1.747, 0.643, -0.532], [3.649, 0.82, 4.185], [3.244, -0.003, 2.327], [-1.429, -2.263, -0.066], [0.87, -2.28, -0.658], [-5.027, 0.127, -2.991], [1.709, -0.37, -0.122], [-1.589, -1.39, -0.686], [1.947, 0.543, 2.219], [-2.175, 1.714, -2.896]]}

SMILES: COCCCCc1ccc(C(F)(F)F)cc1